**Reaction enthalpies from bond strengths, calculated (isolated molecules, 298.15 K, bond dissociation enthalpies in kJ/mol, ±2 kJ/mol)**

FC(F)(F)CC1CCC1 + OO -> OCC(F)(F)F + OC1CCC1
Broken: C-C in FC(F)(F)CC1CCC1 393.7, O-O in OO 209.5
Formed: C-O in OCC(F)(F)F 397.9, C-O in OC1CCC1 408.9
ΔH = 603.2 - 806.8 = -203.6 kJ/mol